# Reaction enthalpies from bond strengths (computed, isolated molecules, 298.15 K, bond dissociation enthalpies in kcal/mol, ±0.6 kcal/mol)

CC(=O)Oc1ccc2ccc(C#N)nc2c1 + chlorine, ClCl → hydrogen chloride, Cl + CC(=O)Oc1cc2nc(C#N)ccc2cc1Cl
Broken: H-C in CC(=O)Oc1ccc2ccc(C#N)nc2c1 114.2, Cl-Cl in chlorine, ClCl 57.8
Formed: H-Cl in hydrogen chloride, Cl 103.0, C-Cl in CC(=O)Oc1cc2nc(C#N)ccc2cc1Cl 96.5
ΔH = 172.0 - 199.5 = -27.5 kcal/mol

CC(C)(Cl)CC(N)=O + water, O → CC(O)(Cl)CC(N)=O + methane, C
Broken: C-C in CC(C)(Cl)CC(N)=O 87.3, O-H in water, O 118.6
Formed: C-O in CC(O)(Cl)CC(N)=O 100.2, C-H in methane, C 104.7
ΔH = 205.9 - 204.9 = 1.0 kcal/mol